## Geometry of O=C(COc1ccccc1)NCB(O)O, C9H12BNO4 (computed, gas phase, Å, at the energy minimum)

Rotational constants (GHz): 1.802, 0.215, 0.199

27
O=C(COc1ccccc1)NCB(O)O C9H12BNO4
O -2.924 0.203 -0.256
C -1.752 -0.175 -0.258
C -0.747 0.578 0.586
O 0.528 -0.020 0.474
C 1.560 0.569 1.151
C 2.809 -0.026 0.979
C 3.916 0.499 1.626
C 3.789 1.618 2.447
C 2.543 2.202 2.611
C 1.418 1.685 1.967
N -1.287 -1.206 -0.961
C -2.139 -2.112 -1.736
B -2.932 -1.441 -2.944
O -3.615 -0.283 -2.831
O -2.927 -2.121 -4.126
H -0.730 1.613 0.238
H -1.105 0.563 1.617
H 2.892 -0.891 0.337
H 4.881 0.034 1.487
H 4.653 2.026 2.949
H 2.429 3.070 3.245
H 0.458 2.156 2.111
H -0.313 -1.423 -0.840
H -1.498 -2.904 -2.116
H -2.858 -2.582 -1.058
H -3.575 0.050 -1.917
H -3.472 -1.679 -4.782